Reaction enthalpies from bond strengths (computed, gas phase, 298.15 K, bond dissociation enthalpies in kJ/mol, machine-learned potential, ±2 kJ/mol):

COC(=O)c1ccc(OC(C)=O)nc1 + [H][H] (hydrogen) → COC=O (methyl formate) + CC(=O)Oc1ccccn1 (2-acetoxypyridine); broken C-C in COC(=O)c1ccc(OC(C)=O)nc1 454.8, H-H in [H][H] (hydrogen) 435.4; formed C-H in COC=O (methyl formate) 415.9, C-H in CC(=O)Oc1ccccn1 (2-acetoxypyridine) 478.1; ΔH 890.2 - 894.0 = -3.8 kJ/mol

COC(=O)c1ccc(OC)cn1 + [H][H] (hydrogen) → COC(=O)c1ccc(O)cn1 + C (methane); broken O-C in COC(=O)c1ccc(OC)cn1 280.0, H-H in [H][H] (hydrogen) 435.4; formed O-H in COC(=O)c1ccc(O)cn1 373.9, C-H in C (methane) 438.0; ΔH 715.4 - 811.9 = -96.5 kJ/mol